Calculated bond strengths of N#CCC=Cc1cccc(C(N)=O)c1 (isolated molecules, 298.15 K, machine-learned potential, ±2 kJ/mol):

bond	radicals formed	bond dissociation enthalpy (kJ/mol)
C-H	N#C[CH]C=Cc1cccc(C(N)=O)c1 + [H]	324.6
C-C	[CH2]C#N + [CH]=Cc1cccc(C(N)=O)c1	394.1
C-N	N#CCC=Cc1cccc([C]=O)c1 + [NH2]	411.7
C-C	N#CCC=Cc1c[c]ccc1 + N[C]=O	421.6
C-C	[C]#N + [CH2]C=Cc1cccc(C(N)=O)c1	424.5
C-H	N#CCC=[C]c1cccc(C(N)=O)c1 + [H]	435.6
C-H	N#CCC=Cc1[c]c(C(N)=O)ccc1 + [H]	459.1
C-H	N#CC[C]=Cc1cccc(C(N)=O)c1 + [H]	462.4
N-H	N#CCC=Cc1cccc(C([NH])=O)c1 + [H]	462.8
C-H	N#CCC=Cc1cc[c]c(C(N)=O)c1 + [H]	465.4
C-H	N#CCC=Cc1[c]ccc(C(N)=O)c1 + [H]	470.7
C-H	N#CCC=Cc1c[c]cc(C(N)=O)c1 + [H]	473.1
C-C	[CH]=CCC#N + NC(=O)c1c[c]ccc1	494.3